**Calculated conformers of CC(C)c1c[nH]c(NCS(=O)(=O)Nc2nc[nH]n2)c1NOC(=O)O (isolated molecules, atoms numbered as in the SMILES, hydrogens last, from a machine-learned potential, ±0.1 kcal/mol)**

{"conformer": "1", "shape": "C1-C2-C4-C5 -114°; N6-C7-N8-C9 51°; C7-N8-C9-S10 50°; N8-C9-S10-O11 -68°; C9-S10-N13-C14 65°; hydrogen bond N20-H···O23 2.04 Å; hydrogen bond O24-H···N15 1.85 Å", "energy_above_the_lowest_kcal_per_mol": 0.00}
{"conformer": "2", "shape": "C1-C2-C4-C5 -119°; N6-C7-N8-C9 -56°; C7-N8-C9-S10 98°; N8-C9-S10-O11 -55°; C9-S10-N13-C14 58°; hydrogen bond N6-H···O11 2.02 Å; hydrogen bond N8-H···O23 2.00 Å", "energy_above_the_lowest_kcal_per_mol": 1.46}
{"conformer": "3", "shape": "C1-C2-C4-C5 108°; N6-C7-N8-C9 54°; C7-N8-C9-S10 55°; N8-C9-S10-O11 -64°; C9-S10-N13-C14 152°; hydrogen bond N20-H···O23 2.05 Å; hydrogen bond O24-H···N15 1.81 Å", "energy_above_the_lowest_kcal_per_mol": 1.74}
{"conformer": "4", "shape": "C1-C2-C4-C5 -15°; N6-C7-N8-C9 73°; C7-N8-C9-S10 109°; N8-C9-S10-O11 -54°; C9-S10-N13-C14 66°; hydrogen bond O24-H···O11 2.13 Å", "energy_above_the_lowest_kcal_per_mol": 5.86}
{"conformer": "5", "shape": "C1-C2-C4-C5 -112°; N6-C7-N8-C9 -177°; C7-N8-C9-S10 154°; N8-C9-S10-O11 -180°; C9-S10-N13-C14 -46°", "energy_above_the_lowest_kcal_per_mol": 6.62}